Geometry, computed (isolated molecules, Å, at the energy minimum)

16
C7H6O3
H -0.4824 1.1690 -0.9462
C 0.3324 0.5115 -0.6298
H -0.5192 -2.4594 0.5244
O 1.0425 -0.3860 -2.7840
C -1.7016 0.8949 2.2911
C -0.0444 -0.3110 0.5961
C -0.9373 0.3557 1.5321
H 0.8768 -0.5877 1.1109
H -1.7366 -1.4042 -0.2326
O -0.0045 -1.7108 -1.3100
C 1.5856 1.3464 -0.4879
C 0.5144 -0.5352 -1.7235
H -2.3619 1.3748 2.9699
O 2.2006 1.4315 0.5434
H 1.9085 1.8624 -1.4040
C -0.6730 -1.5521 -0.0499
SMILES: C#C[C@H]1COC(=O)[C@@H]1C=O

34
C15H16N2O
H 1.5382 0.2276 1.3828
C 2.1465 2.0804 -0.0378
H -1.6480 0.0170 2.4213
C -2.1465 0.3230 1.5048
C -0.0118 1.1373 0.8612
H 0.2087 2.1905 -0.9535
H -3.0705 0.8453 1.7409
H 4.5446 0.4831 -1.8366
C -2.4120 -0.8490 0.6102
C 4.1079 1.1100 -1.0720
C 4.3540 2.5607 0.8304
C -1.9124 -3.0962 -0.1363
H 0.3758 3.1797 0.4784
C -1.6730 -2.0262 0.7146
H -0.8928 -2.0910 1.4596
C 2.7284 1.2720 -1.0144
C -2.8983 -3.0129 -1.1210
H -4.0154 -4.0995 -2.4224
H -3.9878 0.1298 -0.4666
H -4.4112 -1.7576 -1.9879
H 4.9826 3.0654 1.5504
C 2.9733 2.7205 0.8841
H 2.5321 3.3485 1.6473
H -1.3256 -4.0015 -0.0454
N 0.5297 0.1803 1.4922
N -3.0929 -4.0618 -2.0226
C -3.4000 -0.7745 -0.3707
C 0.6548 2.2196 0.0417
C 4.9242 1.7546 -0.1484
C -3.6429 -1.8364 -1.2294
H -2.8069 -4.9623 -1.6769
H 5.9969 1.6310 -0.1927
O -1.3439 1.3262 0.8461
H 2.0942 0.7665 -1.7314
SMILES: N=C(Cc1ccccc1)OCc1ccc(N)cc1

23
C9H10ClNO2
H -3.0681 1.1329 -0.1117
H 0.7619 -0.3005 -1.3696
H -2.3189 0.3273 -4.2700
N 2.5232 -1.7659 1.9282
C -2.8497 0.7795 -2.2291
O -1.4059 0.8449 1.7264
C 2.4653 -0.3696 2.3445
H 3.4756 -2.1019 1.9456
H 0.9477 1.1178 2.7433
O 0.5718 0.0697 1.0010
H 0.4126 -0.5602 2.9628
C -2.4169 0.8116 -0.9108
H 2.1990 -1.8517 0.9741
H 3.0509 0.3094 1.7146
C -0.6938 0.4749 0.8268
C 1.0362 0.1011 2.3649
Cl 0.3705 -0.5572 -4.1670
C -1.9935 0.3586 -3.2409
H -3.8574 1.0806 -2.4757
C -0.2472 -0.0008 -1.6038
H 2.8530 -0.2945 3.3606
C -1.1162 0.4221 -0.6002
C -0.7001 -0.0280 -2.9142
SMILES: NCCOC(=O)c1cccc(Cl)c1

29
C12H15NO
H -0.3326 1.4435 -1.3592
C 0.7183 -0.6756 -2.7454
C -0.2355 -0.5492 2.1859
C 1.0045 1.3489 1.3966
C -0.2156 0.6994 1.5631
H -1.5985 0.6918 -2.3361
C 2.1585 -0.4846 2.4521
H -1.3512 2.3407 0.7947
H 0.9116 -2.1050 3.1110
H -2.3022 1.1917 1.7449
C 2.1875 0.7606 1.8368
C 2.0496 -0.6545 -2.7064
O -3.3026 -0.7148 -1.4017
H 2.5784 -0.6684 -1.7617
H -4.1584 -1.1088 -1.2217
H -1.1804 -1.0635 2.3077
C -1.9105 0.5679 -0.2398
H 1.0320 2.3188 0.9163
C -0.1560 -0.6981 -1.5327
H 3.1282 1.2753 1.6991
H 2.6414 -0.6297 -3.6098
C -1.4968 1.2817 1.0175
N -3.0249 -0.0577 -0.1844
H 0.4598 -0.8051 -0.6390
H 0.2144 -0.6575 -3.7068
H -0.8355 -1.5508 -1.5736
C -1.0001 0.5836 -1.4314
H 3.0753 -0.9432 2.7939
C 0.9414 -1.1375 2.6300
SMILES: C=CCC/C(Cc1ccccc1)=N\O

45
C14H22N6O3
H 0.3367 0.3212 1.1828
O 1.8794 1.6064 -1.2392
N 0.9537 0.2854 0.3868
H 2.3958 -0.6496 -0.6999
N -0.0896 -4.5898 -1.2974
C 2.2946 -1.5254 1.2545
H -1.3495 -4.6706 0.3105
N -1.3482 -0.7125 -1.3975
C 1.1426 1.4297 -0.2911
N 0.3480 2.4930 0.2016
H -2.5234 -2.3849 -1.0730
H 1.4251 -3.8912 1.3364
H -2.0534 -2.6525 1.3367
N -0.5412 2.3147 1.2001
C 0.7271 -1.9918 -0.6563
H -0.4030 -2.2092 -2.4643
O -0.6441 -5.8482 -1.5765
C 1.6316 -0.9434 0.0202
C -0.1003 6.6309 -0.4672
H -3.0379 -0.9424 -0.2121
C -0.5924 -4.1056 -0.2345
H -1.1273 0.1599 -0.9376
H -0.4567 7.6562 -0.4271
C -2.1631 -1.5218 -0.5053
C -0.5546 4.4703 0.4856
H -0.1673 6.2910 -1.4999
H -0.2127 -6.0872 -2.3998
H 0.4879 -0.6959 -2.3684
H -1.8627 3.6358 2.1175
H 2.9688 -2.3407 0.9670
C -0.1218 -1.3953 -1.7946
H -1.1465 6.2182 1.2596
C -1.0950 3.5028 1.3735
H -1.1420 -1.1571 1.3625
C 0.3769 3.7834 -0.2554
H 0.9530 6.6059 -0.1663
H 1.0379 4.0632 -1.0537
C -1.4103 -2.0059 0.7315
O 1.3124 -2.0092 2.1533
H 0.0193 -3.5439 2.3672
N -0.9484 5.7997 0.3654
C 0.6715 -3.1363 1.5942
H 1.4158 -2.7091 -1.1125
H 2.8601 -0.7616 1.7833
C -0.1467 -2.7868 0.3395
SMILES: CNc1cnn(C(=O)N[C@H]2COC[C@@]3(/C=N/O)CCNC[C@@H]23)c1